# Electron affinities of radicals (calculated, gas phase, 298.15 K, from a machine-learned potential, ±0.6 kcal/mol)

radical: anion | electron affinity (kcal/mol)
[NH]C(=O)c1ccccc1OC(F)(F)F: [NH-]C(=O)c1ccccc1OC(F)(F)F | 74.3